## Calculated enthalpies of isomers of C11H11NO3S (isolated molecules, 298.15 K, ±1.1 kJ/mol)

isomer: ΔH relative to the lowest isomer listed (kJ/mol)
- CC(=O)C[C@@H]1C(=O)NC(=O)[C@@H]1c1cccs1: 0
- CC(=O)C[C@@H]1C(=O)NC(=O)[C@H]1c1cccs1: 0